Reaction energies, calculated (gas phase, 298.15 K, ±0.6 kcal/mol):

reaction: type, heat of reaction (kcal/mol)
Nc1ccc(C2COC(Cl)C2)cc1 → Nc1ccc(C2C=COC2)cc1 + hydrogen chloride (Cl): reverse of the addition of hydrogen chloride to the C=C bond, 16.1
Nc1ccc(C2C=COC2)c([N+](=O)[O-])c1 + water (O) → Nc1ccc(C2C=COC2)cc1 + nitric acid (O[N+](=O)[O-]): reverse of the nitration of the aromatic ring with nitric acid, 29.3
O=C(O)C1COCC1O → O=C(O)C1C=COC1 + water (O): reverse of the addition of water to the C=C bond, 7.6
O=C(O)C1COCC1Cl → O=C(O)C1C=COC1 + hydrogen chloride (Cl): reverse of the addition of hydrogen chloride to the C=C bond, 10.4
acetic acid (CC(=O)O) + CC1C=COC1 → O=C(O)CC1C=COC1 + methane (C): reverse of the exchange of groups with methane, -3.3
CCC1C=COC1 + formic acid (O=CO) → O=C(O)CC1C=COC1 + methane (C): reverse of the exchange of groups with methane, -10.4
O=CC1COC(Cl)C1 → O=CC1C=COC1 + hydrogen chloride (Cl): reverse of the addition of hydrogen chloride to the C=C bond, 15.6
O=CC1CCOC1 → O=CC1C=COC1 + hydrogen ([H][H]): reverse of the hydrogenation of the C=C bond, 25.2
O=[N+]([O-])C1COC(Br)C1 → O=[N+]([O-])C1C=COC1 + hydrogen bromide (Br): reverse of the addition of hydrogen bromide to the C=C bond, 15.6
O=[N+]([O-])C1C=COC1Cl + hydrogen chloride (Cl) → O=[N+]([O-])C1C=COC1 + chlorine (ClCl): reverse of the chlorination of a saturated carbon, 29.1
O=[N+]([O-])c1ccc(C2COC(Br)C2)cc1 → O=[N+]([O-])c1ccc(C2C=COC2)cc1 + hydrogen bromide (Br): reverse of the addition of hydrogen bromide to the C=C bond, 17.0
O=[N+]([O-])c1ccc(C2CCOC2)cc1 → O=[N+]([O-])c1ccc(C2C=COC2)cc1 + hydrogen ([H][H]): reverse of the hydrogenation of the C=C bond, 24.9
OB(O)C1COCC1O → OB(O)C1C=COC1 + water (O): reverse of the addition of water to the C=C bond, 7.7
OB(O)C1COC(Br)C1 → OB(O)C1C=COC1 + hydrogen bromide (Br): reverse of the addition of hydrogen bromide to the C=C bond, 19.3
C=C1C=COC1 + water (O) → OCC1C=COC1: reverse of the loss of water, -4.2
OCC1COCC1O → OCC1C=COC1 + water (O): reverse of the addition of water to the C=C bond, 5.7